Geometry (calculated, gas phase, Å, at the energy minimum)

34
C15H16O2S
C -2.72 0.95 0.40
H 0.86 0.89 -0.90
C 1.57 -3.58 -2.85
C 1.92 -2.91 -0.56
O -3.47 3.30 -0.40
H 0.81 3.52 1.51
H 0.36 -0.75 3.72
H -0.11 -0.72 -2.15
C 0.26 2.89 0.81
H 1.75 -4.26 -3.66
H 0.15 1.66 3.24
O -1.50 2.25 -1.50
H -1.65 3.12 1.86
H 0.77 -2.35 1.89
H -1.84 0.34 0.54
C 0.48 1.43 1.13
C 0.35 0.97 2.44
H 2.79 -4.66 -1.45
H -3.40 0.50 -0.33
C 0.72 -1.29 1.68
C 0.47 -0.39 2.71
H -3.25 1.14 1.33
C 0.75 0.53 0.11
C 2.15 -3.80 -1.61
C 0.76 -2.46 -3.04
C 0.87 -0.84 0.37
C 0.53 -1.58 -2.00
C -1.21 3.30 0.88
S -2.27 2.51 -0.32
H -1.33 4.36 0.65
H 2.40 -3.08 0.40
H 0.63 3.10 -0.19
C 1.11 -1.79 -0.74
H 0.30 -2.29 -4.00
SMILES: CS(=O)(=O)CCc1cccc(-c2ccccc2)c1

29
C11H9N5O3S
H 1.84 -1.81 -1.14
H 1.94 -1.38 0.56
N -0.90 3.69 -0.13
C -0.78 -1.08 1.00
N 0.66 1.00 -3.08
N -1.36 -1.89 1.93
H -0.86 1.22 -0.65
C 0.10 -3.18 0.08
C 1.10 0.63 -2.08
N -0.82 -1.57 -1.47
C -0.88 2.74 0.83
C -0.03 -1.74 -0.13
C 1.61 0.28 -0.75
H 1.46 2.31 -0.08
O -1.15 2.97 2.00
C -0.94 0.26 1.22
H 0.40 -5.40 0.36
O -0.34 -2.13 -2.43
C 1.40 -1.19 -0.37
N -1.96 -1.23 2.87
H 2.70 0.40 -0.81
S -1.83 0.42 2.66
O -1.82 -0.88 -1.45
C 0.27 -4.36 0.22
H -0.80 3.45 -1.10
H 1.52 1.14 1.24
H -1.19 4.61 0.11
C -0.44 1.37 0.35
C 1.10 1.33 0.25
SMILES: C#C[C@]1([N+](=O)[O-])C[C@@H](C#N)C[C@H](C(N)=O)c2snnc21